Conformers, computed (gas phase, atoms numbered as in the SMILES, hydrogens last, from a machine-learned potential, ±0.004 eV):

COC(=O)C[C@@H](C)[C@@H]1CC[C@@H]2SCC[C@@H](B(O)O)C[C@H]2C1

conformer,shape,energy above the lowest (eV)
1,C1-O2-C3-O4 1°; O2-C3-C5-C6 77°; C3-C5-C6-C7 -75°; C5-C6-C8-C9 177°; C14-C15-B16-O17 152°; C6 on C8 axial; S12 on C11 equatorial; C19 on C20 equatorial,0.000
2,C1-O2-C3-O4 -2°; O2-C3-C5-C6 -100°; C3-C5-C6-C7 -69°; C5-C6-C8-C9 -89°; C14-C15-B16-O17 109°; C6 on C8 axial; S12 on C11 equatorial; C19 on C20 equatorial,0.039
3,C1-O2-C3-O4 1°; O2-C3-C5-C6 101°; C3-C5-C6-C7 -63°; C5-C6-C8-C9 174°; C14-C15-B16-O17 169°; C6 on C8 axial; S12 on C11 equatorial; C19 on C20 equatorial,0.071
4,C1-O2-C3-O4 -1°; O2-C3-C5-C6 -100°; C3-C5-C6-C7 -69°; C5-C6-C8-C9 -90°; C14-C15-B16-O17 178°; C6 on C8 axial; S12 on C11 equatorial; C19 on C20 equatorial,0.129

COC(=O)C[C@@H](C)[C@@H]1CC[C@@H]2SCC[C@H](B(O)O)C[C@H]2C1

conformer,shape,energy above the lowest (eV)
1,C1-O2-C3-O4 0°; O2-C3-C5-C6 59°; C3-C5-C6-C7 56°; C5-C6-C8-C9 -76°; C14-C15-B16-O17 -37°,0.000
2,C1-O2-C3-O4 -2°; O2-C3-C5-C6 -54°; C3-C5-C6-C7 165°; C5-C6-C8-C9 -176°; C14-C15-B16-O17 144°,0.012
3,C1-O2-C3-O4 0°; O2-C3-C5-C6 -133°; C3-C5-C6-C7 64°; C5-C6-C8-C9 -176°; C14-C15-B16-O17 -108°; C6 on C8 axial; S12 on C11 equatorial; C19 on C20 equatorial,0.169
4,C1-O2-C3-O4 1°; O2-C3-C5-C6 -135°; C3-C5-C6-C7 64°; C5-C6-C8-C9 74°; C14-C15-B16-O17 -180°,0.247

COC(=O)C[C@@H](C)[C@H]1CC[C@@H]2SCC[C@@H](B(O)O)C[C@H]2C1

conformer,shape,energy above the lowest (eV)
1,C1-O2-C3-O4 -1°; O2-C3-C5-C6 -69°; C3-C5-C6-C7 -177°; C5-C6-C8-C9 173°; C14-C15-B16-O17 -1°; C6 on C8 equatorial; S12 on C11 equatorial; C19 on C20 equatorial,0.000
2,C1-O2-C3-O4 0°; O2-C3-C5-C6 70°; C3-C5-C6-C7 62°; C5-C6-C8-C9 168°; C14-C15-B16-O17 22°; C6 on C8 equatorial; S12 on C11 equatorial; C19 on C20 equatorial,0.063
3,C1-O2-C3-O4 0°; O2-C3-C5-C6 151°; C3-C5-C6-C7 153°; C5-C6-C8-C9 50°; C14-C15-B16-O17 178°; C6 on C8 equatorial; S12 on C11 equatorial; C19 on C20 equatorial,0.071
4,C1-O2-C3-O4 1°; O2-C3-C5-C6 72°; C3-C5-C6-C7 65°; C5-C6-C8-C9 -54°; C14-C15-B16-O17 103°; C6 on C8 equatorial; S12 on C11 equatorial; C19 on C20 equatorial,0.081
5,C1-O2-C3-O4 0°; O2-C3-C5-C6 61°; C3-C5-C6-C7 58°; C5-C6-C8-C9 164°; C14-C15-B16-O17 104°; C6 on C8 equatorial; S12 on C11 equatorial; C19 on C20 equatorial,0.144

O=C(OC1CNC1)[C@@H]1CCC[C@H]1C#Cc1cccnn1

conformer,shape,energy above the lowest (eV)
1,O1-C2-O3-C4 -2°; C2-O3-C4-C5 171°; O1-C2-C8-C9 99°,0.000
2,O1-C2-O3-C4 -2°; C2-O3-C4-C5 172°; O1-C2-C8-C9 102°,0.004
3,O1-C2-O3-C4 -1°; C2-O3-C4-C5 172°; O1-C2-C8-C9 98°,0.004
4,O1-C2-O3-C4 1°; C2-O3-C4-C5 -170°; O1-C2-C8-C9 29°,0.030
5,O1-C2-O3-C4 2°; C2-O3-C4-C5 -173°; O1-C2-C8-C9 -109°,0.050

COCOC(=O)[C@@]1(C(C)C)CCOCCC[C@@H]1[C@H](O)C(=O)OC

conformer,shape,energy above the lowest (eV)
1,C1-O2-C3-O4 71°; O2-C3-O4-C5 -174°; C3-O4-C5-O6 -4°; O4-C5-C7-C8 -49°; C5-C7-C8-C9 -48°; hydrogen bond O19-H···O6 1.96 Å,0.000
2,C1-O2-C3-O4 70°; O2-C3-O4-C5 -179°; C3-O4-C5-O6 -1°; O4-C5-C7-C8 96°; C5-C7-C8-C9 72°; hydrogen bond O19-H···O21 2.03 Å,0.162
3,C1-O2-C3-O4 -67°; O2-C3-O4-C5 -87°; C3-O4-C5-O6 0°; O4-C5-C7-C8 173°; C5-C7-C8-C9 -62°; hydrogen bond O19-H···O21 2.02 Å,0.213
4,C1-O2-C3-O4 -62°; O2-C3-O4-C5 -77°; C3-O4-C5-O6 -1°; O4-C5-C7-C8 106°; C5-C7-C8-C9 75°,0.229
5,C1-O2-C3-O4 165°; O2-C3-O4-C5 -83°; C3-O4-C5-O6 -3°; O4-C5-C7-C8 -76°; C5-C7-C8-C9 81°,0.306

COCOC(=O)[C@@]1(C(C)C)CCOCCC[C@H]1[C@@H](O)C(=O)OC

conformer,shape,energy above the lowest (eV)
1,C1-O2-C3-O4 65°; O2-C3-O4-C5 77°; C3-O4-C5-O6 9°; O4-C5-C7-C8 -100°; C5-C7-C8-C9 -59°,0.000
2,C1-O2-C3-O4 -69°; O2-C3-O4-C5 -178°; C3-O4-C5-O6 0°; O4-C5-C7-C8 -106°; C5-C7-C8-C9 178°; hydrogen bond O19-H···O21 2.15 Å,0.045
3,C1-O2-C3-O4 72°; O2-C3-O4-C5 79°; C3-O4-C5-O6 6°; O4-C5-C7-C8 -158°; C5-C7-C8-C9 76°; hydrogen bond O19-H···O6 2.07 Å,0.087
4,C1-O2-C3-O4 -82°; O2-C3-O4-C5 97°; C3-O4-C5-O6 0°; O4-C5-C7-C8 85°; C5-C7-C8-C9 65°,0.174
5,C1-O2-C3-O4 162°; O2-C3-O4-C5 -81°; C3-O4-C5-O6 -5°; O4-C5-C7-C8 -93°; C5-C7-C8-C9 -58°; hydrogen bond O19-H···O6 2.25 Å,0.193